## Calculated bonds broken and formed (gas phase, 298.15 K, bond dissociation enthalpies in kJ/mol, ±2 kJ/mol)

CC(C)CC(C)(C)CO + C → CO + CC(C)CC(C)(C)C: ΔH 23.0 kJ/mol
  broken: O-C in CC(C)CC(C)(C)CO 392.3, C-H in C 438.0
  formed: O-C in CO 384.1, C-H in CC(C)CC(C)(C)C 423.2

CC(C)CC(C)(C)Cc1ccccc1 + Br → CC(C)Br + CC(C)(C)Cc1ccccc1: ΔH -4.6 kJ/mol
  broken: C-C in CC(C)CC(C)(C)Cc1ccccc1 356.3, Br-H in Br 364.7
  formed: C-Br in CC(C)Br 297.8, C-H in CC(C)(C)Cc1ccccc1 427.8

CC(C)CC(C)(C)Cl + CCl → CCC(C)C + CC(C)(Cl)Cl: ΔH -1.3 kJ/mol
  broken: C-C in CC(C)CC(C)(C)Cl 355.5, C-Cl in CCl 349.7
  formed: C-C in CCC(C)C 373.1, C-Cl in CC(C)(Cl)Cl 333.4

CC(C)CC(C)(C)N(C)C + O → CN(C)C(C)(C)CO + CCC: ΔH 34.9 kJ/mol
  broken: C-C in CC(C)CC(C)(C)N(C)C 355.7, O-H in O 496.4
  formed: C-O in CN(C)C(C)(C)CO 405.4, C-H in CCC 411.8